Deprotonation enthalpies, computed (isolated molecules, 298.15 K, ±2 kJ/mol)

**C#CC1NCCCN1**

ion formed,atom,deprotonation enthalpy (kJ/mol)
[C-]#CC1NCCCN1,C,1573
C#CC1[N-]CCCN1,N,1592

**CCCC(=O)N(C)CN(C)C**

ion formed,atom,deprotonation enthalpy (kJ/mol)
CC[CH-]C(=O)N(C)CN(C)C,C,1556

**CC(=O)c1ccccc1C(=O)c1cccc(C(=O)NC2CCC2)c1**

ion formed,atom,deprotonation enthalpy (kJ/mol)
[CH2-]C(=O)c1ccccc1C(=O)c1cccc(C(=O)NC2CCC2)c1,C,1433
CC(=O)c1ccccc1C(=O)c1cccc(C(=O)[N-]C2CCC2)c1,N,1436

**CS(=O)N1CC1**

ion formed,atom,deprotonation enthalpy (kJ/mol)
[CH2-]S(=O)N1CC1,C,1569